Computed electron affinities of radicals (isolated molecules, 298.15 K, ±1.8 kJ/mol):

| radical | anion | electron affinity (kJ/mol) |
| --- | --- | --- |
| CO[CH]C=[O+][O-] | CO[CH-]C=[O+][O-] | 165.4 |
| [CH2]S(=O)(=O)C=[O+][O-] | [CH2-]S(=O)(=O)C=[O+][O-] | 327.4 |
| N[CH]C=[O+][O-] | N[CH-]C=[O+][O-] | 151.4 |